**Geometry (calculated, gas phase, Å, at the energy minimum)**

26
C6H12N2O5S
C -0.24 -1.28 3.22
H 1.19 -1.54 -3.37
H 2.67 -1.94 -2.48
H 2.75 -0.90 -3.93
O 2.02 0.02 -2.30
H -0.84 -2.04 3.71
C -1.16 -0.40 2.41
O 0.89 -1.17 -0.78
C 1.31 -0.11 -1.18
C -2.07 0.13 0.25
H 1.14 1.11 0.58
H -3.07 0.19 0.67
H 0.51 -1.77 2.61
H -1.55 2.02 1.00
C 1.11 1.21 -0.51
O -1.79 0.52 2.90
H -0.52 -1.24 0.65
O -0.31 3.34 -0.82
N -1.59 1.50 0.13
O -0.84 1.33 -2.20
C 2.16 -1.18 -3.07
H 1.85 1.93 -0.84
H 0.24 -0.67 3.99
H -2.12 -0.30 -0.75
S -0.49 1.94 -0.97
N -1.26 -0.71 1.09
SMILES: COC(=O)CS(=O)(=O)NCNC(C)=O

25
C6H11NO6S
C 2.25 0.63 0.59
H -4.67 -1.56 -0.35
O -1.64 -2.35 -0.71
S -0.23 1.41 -0.25
H 1.91 1.87 -1.13
O -0.68 1.08 1.07
O -0.83 2.48 -0.97
N -0.23 0.10 -1.24
H -3.74 -1.01 1.04
O 3.19 1.12 1.40
C -2.56 -1.57 -0.62
H -1.20 -0.94 -2.71
O 2.04 -0.54 0.43
C -1.40 -0.11 -2.04
H 4.64 0.67 2.72
H 1.60 2.68 0.43
H -3.79 -2.74 0.65
O -2.58 -0.39 -1.27
H 4.48 -0.50 1.39
C 3.95 0.12 2.10
C 1.52 1.74 -0.12
H 0.11 -0.73 -0.76
H 3.29 -0.50 2.70
C -3.77 -1.74 0.24
H -1.64 0.80 -2.58
SMILES: COC(=O)CS(=O)(=O)NCOC(C)=O

29
C7H17NO3S
O 0.81 -2.67 1.02
H 2.71 0.76 2.95
O 0.10 -2.48 -1.36
H -1.19 1.49 -2.21
H 1.75 -0.48 -1.32
C -2.54 -0.79 -1.41
C -0.80 -0.76 0.42
H -2.99 0.66 0.90
H 2.65 -1.08 1.42
H -1.66 1.80 0.70
H 3.56 -0.13 0.22
C -2.34 1.13 0.17
H -2.95 1.73 -0.50
C 2.56 -0.37 0.60
H -1.50 -1.41 0.95
S 0.48 -1.88 -0.12
H 3.67 1.68 1.77
H -3.10 -0.17 -2.12
C -0.62 0.80 -1.59
C 2.65 1.42 2.08
C -1.56 0.08 -0.63
H -2.03 -1.57 -1.96
N 1.82 -0.99 -0.45
O 1.93 0.82 1.03
H -0.30 -0.12 1.15
H 2.13 2.33 2.36
H -3.26 -1.25 -0.74
H 0.14 1.37 -1.06
H -0.14 0.09 -2.27
SMILES: COCNS(=O)(=O)CC(C)(C)C

21
C4H10N2O4S
C 1.16 -0.47 -1.48
H -2.68 1.65 -0.95
S 0.78 -1.07 1.11
N 2.04 -1.11 -2.28
H -0.93 1.85 -0.68
H -1.17 1.68 2.21
H 2.71 -0.55 -2.78
H -1.44 -0.07 2.45
H 0.77 1.13 0.90
C -1.11 0.69 1.75
H 2.27 -2.07 -2.11
O 0.01 -1.96 1.91
O 2.21 -1.07 1.14
H -0.73 -1.09 -0.68
H 0.47 -2.41 -0.76
C -1.90 1.76 -0.19
O 1.03 0.75 -1.48
N 0.29 0.45 1.47
C 0.32 -1.35 -0.59
O -1.97 0.61 0.64
H -2.11 2.66 0.39
SMILES: COCNS(=O)(=O)CC(N)=O